Calculated deprotonation enthalpies of C=C(C)C=CC=CCO (isolated molecules, 298.15 K, ±0.5 kcal/mol)

ion formed: atom | deprotonation enthalpy (kcal/mol)
C=C(C)C=CC=CC[O-]: O | 369.2